Relaxed molecules, computed positions (Å). Atoms in the order of the SMILES, hydrogens last

C=C/C=C/C=C\C=C/B(O)O

atom	x (Å)	y (Å)	z (Å)
C1	-2.799	-2.240	3.747
C2	-2.322	-1.902	2.541
C3	-1.229	-0.975	2.341
C4	-0.754	-0.630	1.127
C5	0.338	0.298	0.952
C6	0.870	0.716	-0.222
C7	0.418	0.294	-1.530
C8	0.928	0.703	-2.714
B9	2.098	1.697	-2.975
O10	2.797	2.279	-1.959
O11	2.476	2.028	-4.250
H12	-3.617	-2.936	3.855
H13	-2.375	-1.822	4.651
H14	-2.763	-2.335	1.651
H15	-0.779	-0.541	3.228
H16	-1.215	-1.072	0.252
H17	0.764	0.695	1.865
H18	1.691	1.418	-0.192
H19	-0.406	-0.410	-1.554
H20	0.449	0.276	-3.592
H21	3.478	2.862	-2.301
H22	1.953	1.594	-4.924

Double bonds: C1=C2, C3=C4, C5=C6, C7=C8

Angles: C1–C2–C3 124°, C2–C3–C4 124°, C3–C4–C5 123°, C4–C5–C6 127°, C5–C6–C7 125°, C6–C7–C8 126°, C7–C8–B9 129°, C8–B9–O10 122°, C8–B9–O11 121°, O10–B9–O11 117°

CC[C@@H](N=O)OC(C)=O

atom	x (Å)	y (Å)	z (Å)
C1	-2.437	0.143	-0.042
C2	-1.540	-0.895	0.613
C3	-0.159	-0.350	0.902
N4	0.581	-1.382	1.702
O5	1.626	-1.723	1.216
O6	0.484	-0.054	-0.310
C7	1.578	0.750	-0.216
C8	2.261	0.863	-1.541
O9	1.911	1.284	0.805
H10	-3.426	-0.269	-0.229
H11	-2.020	0.470	-0.992
H12	-2.551	1.018	0.597
H13	-1.432	-1.772	-0.028
H14	-1.964	-1.233	1.558
H15	-0.186	0.525	1.556
H16	2.694	-0.104	-1.793
H17	1.541	1.117	-2.314
H18	3.040	1.612	-1.482

Double bonds: N4=O5, C7=O9

Angles: C1–C2–C3 112°, C2–C3–N4 108°, C2–C3–O6 109°, N4–C3–O6 112°, C3–N4–O5 114°, C3–O6–C7 116°, O6–C7–C8 111°, O6–C7–O9 123°, C8–C7–O9 126°

N#CC[C@@H](C#N)CBr

atom	x (Å)	y (Å)	z (Å)
N1	2.287	0.315	-1.982
C2	1.245	0.534	-1.533
C3	-0.055	0.784	-0.914
C4	-0.059	0.289	0.543
C5	-1.336	0.639	1.172
N6	-2.338	0.934	1.665
C7	0.244	-1.199	0.677
Br8	-1.048	-2.300	-0.257
H9	-0.826	0.268	-1.482
H10	-0.267	1.851	-0.943
H11	0.726	0.817	1.090
H12	1.214	-1.424	0.245
H13	0.213	-1.507	1.716

Triple bonds: N1#C2, C5#N6

Angles: N1–C2–C3 178°, C2–C3–C4 110°, C3–C4–C5 109°, C3–C4–C7 113°, C5–C4–C7 112°, C4–C5–N6 179°, C4–C7–Br8 112°

OCC[C@@H](O)[C@@H](O)Cc1ccccc1

atom	x (Å)	y (Å)	z (Å)
O1	4.597	-0.492	-0.977
C2	3.865	0.485	-1.724
C3	2.633	0.869	-0.936
C4	1.686	-0.298	-0.701
O5	2.214	-1.237	0.222
C6	0.357	0.165	-0.128
O7	-0.196	1.074	-1.068
C8	-0.582	-1.012	0.128
C9	-1.896	-0.548	0.691
C10	-2.983	-0.283	-0.142
C11	-4.178	0.210	0.378
C12	-4.301	0.442	1.742
C13	-3.224	0.177	2.583
C14	-2.033	-0.310	2.061
H15	5.331	-0.804	-1.506
H16	4.490	1.364	-1.899
H17	3.571	0.071	-2.691
H18	2.101	1.644	-1.486
H19	2.929	1.282	0.032
H20	1.478	-0.786	-1.664
H21	3.151	-1.327	0.016
H22	0.554	0.676	0.822
H23	-1.086	1.290	-0.776
H24	-0.741	-1.533	-0.819
H25	-0.089	-1.699	0.813
H26	-2.895	-0.476	-1.204
H27	-5.010	0.408	-0.284
H28	-5.228	0.821	2.147
H29	-3.315	0.348	3.647
H30	-1.199	-0.518	2.719

Aromatic bonds: C9:C10, C9:C14, C10:C11, C11:C12, C12:C13, C13:C14

Angles: O1–C2–C3 109°, C2–C3–C4 113°, C3–C4–O5 112°, C3–C4–C6 112°, O5–C4–C6 106°, C4–C6–O7 107°, C4–C6–C8 111°, O7–C6–C8 111°, C6–C8–C9 111°, C8–C9–C10 121°, C8–C9–C14 120°, C10–C9–C14 118°, C9–C10–C11 121°, C10–C11–C12 120°, C11–C12–C13 120°, C12–C13–C14 120°, C9–C14–C13 121°

C#CC[C@@H](C=C)S/C=C\P(C)C

atom	x (Å)	y (Å)	z (Å)
C1	1.847	-1.312	4.576
C2	1.565	-0.965	3.456
C3	1.229	-0.571	2.090
C4	0.366	-1.610	1.371
C5	-1.000	-1.832	1.942
C6	-1.578	-1.091	2.886
S7	0.235	-1.205	-0.410
C8	-0.668	0.290	-0.325
C9	-0.537	1.273	-1.227
P10	0.691	1.290	-2.562
C11	0.147	2.827	-3.410
C12	-0.032	0.053	-3.719
H13	2.093	-1.611	5.564
H14	0.714	0.392	2.094
H15	2.145	-0.430	1.517
H16	0.902	-2.561	1.352
H17	-1.547	-2.657	1.502
H18	-2.579	-1.315	3.223
H19	-1.070	-0.265	3.364
H20	-1.402	0.345	0.473
H21	-1.192	2.133	-1.127
H22	0.365	3.688	-2.780
H23	-0.918	2.812	-3.643
H24	0.709	2.940	-4.336
H25	-1.086	0.248	-3.917
H26	0.074	-0.946	-3.301
H27	0.524	0.086	-4.656

Double bonds: C5=C6, C8=C9
Triple bond: C1#C2

Angles: C1–C2–C3 179°, C2–C3–C4 113°, C3–C4–C5 116°, C3–C4–S7 110°, C5–C4–S7 110°, C4–C5–C6 126°, C4–S7–C8 100°, S7–C8–C9 123°, C8–C9–P10 125°, C9–P10–C11 98°, C9–P10–C12 101°, C11–P10–C12 99°

C[Si](C)(C)O/C=C\C#N

atom	x (Å)	y (Å)	z (Å)
C1	-0.714	-1.469	1.734
Si2	0.350	-0.437	0.631
C3	1.195	0.940	1.547
C4	1.585	-1.453	-0.314
O5	-0.729	0.238	-0.464
C6	-0.398	1.065	-1.456
C7	-1.302	1.583	-2.300
C8	-2.691	1.285	-2.194
N9	-3.824	1.057	-2.124
H10	-0.115	-1.961	2.501
H11	-1.234	-2.237	1.163
H12	-1.465	-0.855	2.233
H13	1.892	0.540	2.285
H14	1.765	1.583	0.874
H15	0.469	1.562	2.071
H16	2.293	-1.928	0.365
H17	2.161	-0.843	-1.012
H18	1.088	-2.238	-0.886
H19	0.651	1.320	-1.571
H20	-0.979	2.247	-3.085

Double bond: C6=C7
Triple bond: C8#N9

Angles: C1–Si2–C3 112°, C1–Si2–C4 112°, C1–Si2–O5 104°, C3–Si2–C4 111°, C3–Si2–O5 108°, C4–Si2–O5 108°, Si2–O5–C6 125°, O5–C6–C7 123°, C6–C7–C8 122°, C7–C8–N9 179°

COc1ccc(CC(=N)C2CC2)cc1

atom	x (Å)	y (Å)	z (Å)
C1	1.029	0.338	-4.583
O2	1.915	0.046	-3.521
C3	1.356	-0.321	-2.337
C4	2.248	-0.616	-1.307
C5	1.769	-0.995	-0.064
C6	0.400	-1.093	0.186
C7	-0.127	-1.500	1.541
C8	-1.097	-0.483	2.097
N9	-2.318	-0.721	2.381
C10	-0.550	0.880	2.302
C11	-1.473	2.060	2.128
C12	-1.033	1.670	3.497
C13	-0.476	-0.792	-0.850
C14	-0.015	-0.410	-2.108
H15	0.417	-0.530	-4.836
H16	1.651	0.601	-5.430
H17	0.378	1.179	-4.335
H18	3.308	-0.539	-1.500
H19	2.474	-1.220	0.728
H20	0.711	-1.599	2.235
H21	-0.623	-2.472	1.487
H22	-2.544	-1.695	2.195
H23	0.480	1.017	2.002
H24	-1.055	2.951	1.686
H25	-2.486	1.812	1.850
H26	-0.311	2.292	4.003
H27	-1.757	1.166	4.121
H28	-1.544	-0.844	-0.678
H29	-0.728	-0.183	-2.885

Double bond: C8=N9
Aromatic bonds: C3:C4, C3:C14, C4:C5, C5:C6, C6:C13, C13:C14

Angles: C1–O2–C3 117°, O2–C3–C4 116°, O2–C3–C14 124°, C4–C3–C14 120°, C3–C4–C5 120°, C4–C5–C6 121°, C5–C6–C7 121°, C5–C6–C13 118°, C7–C6–C13 120°, C6–C7–C8 112°, C7–C8–N9 125°, C7–C8–C10 116°, N9–C8–C10 120°, C8–C10–C11 119°, C8–C10–C12 118°, C11–C10–C12 59°, C10–C11–C12 61°, C10–C12–C11 60°, C6–C13–C14 122°, C3–C14–C13 119°

CCCC(=O)CCOC

atom	x (Å)	y (Å)	z (Å)
C1	1.006	-2.357	0.597
C2	0.362	-2.445	-0.781
C3	0.023	-1.074	-1.342
C4	-1.123	-0.387	-0.642
O5	-1.849	-0.953	0.145
C6	-1.334	1.084	-0.954
C7	-0.886	1.911	0.235
O8	0.493	1.671	0.424
C9	0.986	2.335	1.565
H10	1.909	-1.747	0.562
H11	1.280	-3.344	0.964
H12	0.321	-1.907	1.313
H13	1.039	-2.949	-1.472
H14	-0.547	-3.043	-0.726
H15	0.883	-0.400	-1.294
H16	-0.255	-1.130	-2.400
H17	-2.397	1.250	-1.125
H18	-0.774	1.383	-1.839
H19	-1.447	1.607	1.125
H20	-1.065	2.977	0.059
H21	0.858	3.418	1.477
H22	2.044	2.105	1.643
H23	0.475	1.993	2.469

Double bond: C4=O5

Angles: C1–C2–C3 112°, C2–C3–C4 114°, C3–C4–O5 123°, C3–C4–C6 117°, O5–C4–C6 120°, C4–C6–C7 109°, C6–C7–O8 108°, C7–O8–C9 112°